Bond dissociation enthalpies (calculated, gas phase, 298.15 K, ±0.5 kcal/mol)

**Oc1ccc(C(F)F)nn1**

bond: radicals formed | bond dissociation enthalpy (kcal/mol)
- O-H: [O]c1ccc(C(F)F)nn1 + hydrogen atom ([H]) | 101.8
- C-C: Oc1cc[c]nn1 + F[CH]F | 103.9
- C-H: Oc1ccc([C](F)F)nn1 + hydrogen atom ([H]) | 104.9
- C-F: Oc1ccc([CH]F)nn1 + fluorine atom ([F]) | 109.1
- C-H: Oc1c[c]c(C(F)F)nn1 + hydrogen atom ([H]) | 113.6
- C-H: Oc1[c]cc(C(F)F)nn1 + hydrogen atom ([H]) | 113.8
- C-O: hydroxyl radical ([OH]) + FC(F)c1cc[c]nn1 | 116.6

**CN(C)CNC(=O)NCC(F)(F)F**

- C-N: C[N]C + [CH2]NC(=O)NCC(F)(F)F | 78.9
- C-N: methyl radical ([CH3]) + C[N]CNC(=O)NCC(F)(F)F | 81.6
- C-N: [CH2]N(C)C + [NH]C(=O)NCC(F)(F)F | 88.8
- C-H: CN(C)[CH]NC(=O)NCC(F)(F)F + hydrogen atom ([H]) | 92.3
- C-C: [CH2]NC(=O)NCN(C)C + F[C](F)F | 93.8
- C-H: CN(C)CNC(=O)N[CH]C(F)(F)F + hydrogen atom ([H]) | 93.8
- C-H: [CH2]N(C)CNC(=O)NCC(F)(F)F + hydrogen atom ([H]) | 93.8
- C-N: CN(C)CNC([NH])=O + [CH2]C(F)(F)F | 94.3
- C-N: CN(C)CN[C]=O + [NH]CC(F)(F)F | 96.8
- C-N: CN(C)C[NH] + O=[C]NCC(F)(F)F | 98.5
- N-H: CN(C)CNC(=O)[N]CC(F)(F)F + hydrogen atom ([H]) | 105.0
- N-H: CN(C)C[N]C(=O)NCC(F)(F)F + hydrogen atom ([H]) | 106.0
- C-F: CN(C)CNC(=O)NC[C](F)F + fluorine atom ([F]) | 128.0

**NCC1CCCC(P(=O)(O)O)C1**

- C-C: [CH2]N + O=P(O)(O)C1C[CH]CCC1 | 81.8
- C-N: amino radical ([NH2]) + [CH2]C1CCCC(P(=O)(O)O)C1 | 85.8
- C-P: NCC1C[CH]CCC1 + O=[P](O)O | 91.2
- C-H: N[CH]C1CCCC(P(=O)(O)O)C1 + hydrogen atom ([H]) | 92.9
- C-H: NCC1CCC[C](P(=O)(O)O)C1 + hydrogen atom ([H]) | 96.4
- C-H: NC[C]1CCCC(P(=O)(O)O)C1 + hydrogen atom ([H]) | 97.6
- N-H: [NH]CC1CCCC(P(=O)(O)O)C1 + hydrogen atom ([H]) | 99.0
- C-H: NCC1C[CH]CC(P(=O)(O)O)C1 + hydrogen atom ([H]) | 99.2
- C-H: NCC1[CH]CCC(P(=O)(O)O)C1 + hydrogen atom ([H]) | 99.4
- C-H: NCC1CC[CH]C(P(=O)(O)O)C1 + hydrogen atom ([H]) | 99.8
- C-H: NCC1[CH]C(P(=O)(O)O)CCC1 + hydrogen atom ([H]) | 100.0
- O-H: NCC1CCCC(P([O])(=O)O)C1 + hydrogen atom ([H]) | 114.6
- O-P: NCC1CCCC([P](=O)O)C1 + hydroxyl radical ([OH]) | 120.9